Geometry (computed, gas phase, Å, at the energy minimum)

40
C14H19ClN4O2
C 0.335 -2.382 4.513
H -1.753 3.536 -4.657
H -0.066 -2.887 -4.048
C -0.337 -0.763 -3.832
Cl -1.991 -0.685 3.318
H -1.350 2.701 -6.976
H 2.396 1.903 7.084
C -0.758 3.206 -4.976
C -0.659 1.677 -3.218
H -0.742 4.350 -6.787
H 0.869 -2.824 2.478
C -0.607 3.316 -6.472
O -0.570 1.852 -4.607
H -0.020 3.831 -4.461
H 1.570 -0.092 2.784
C 0.685 -0.254 3.406
C -0.180 -2.056 -3.363
N -0.157 -2.358 -2.064
C 1.424 -0.534 5.724
H -0.551 0.279 0.920
H 0.383 2.986 -6.779
N 1.756 0.701 5.802
C -0.475 0.230 -2.869
H 1.002 -3.173 4.852
C -0.014 -2.511 3.037
H 0.106 2.262 -2.694
H -0.828 -3.204 2.843
C -0.267 -1.666 0.209
H 0.301 0.717 3.715
H -0.570 -2.393 5.127
N 1.003 -1.087 4.555
H 1.492 -1.198 6.581
H -1.635 2.005 -2.840
H -0.130 -2.717 0.420
C -0.349 -1.079 2.636
N -0.455 -0.045 -1.567
C -0.398 -0.761 1.181
O 2.191 0.968 7.129
C -0.298 -1.327 -1.220
H -0.352 -0.524 -4.883
SMILES: CCOCc1ccnc(/C=C/[C@@]2(Cl)CCN(/C=N/O)C2)n1

40
C14H19ClN4O2
C -5.233 -4.170 3.755
N -0.976 -0.888 1.197
H -3.918 1.066 -0.184
C -3.096 0.491 0.224
C -3.766 -3.901 3.530
O 2.986 2.656 -5.176
C 0.803 1.636 -0.694
H 2.033 3.101 -2.968
C 0.513 0.577 0.066
C 2.405 2.164 -2.568
C -2.215 -1.271 1.519
H -5.729 -4.379 2.809
H -3.275 -4.768 3.073
H 2.915 2.969 -6.080
C 4.576 2.778 -3.621
H -5.710 -3.306 4.214
C 2.184 2.055 -1.059
H -0.006 2.245 -1.082
H 1.283 -0.051 0.491
H -5.361 -5.029 4.412
H -1.782 -3.305 1.937
C 4.500 1.679 -1.456
C -2.301 -2.467 2.418
H -4.328 -0.919 1.317
H -3.257 -3.693 4.478
Cl 2.445 3.705 -0.336
C 3.339 1.167 -0.617
H 5.576 3.065 -3.316
N -1.874 0.892 -0.111
H 1.890 1.342 -3.068
H 5.258 0.914 -1.617
H -1.765 -2.243 3.348
H 3.103 0.140 -0.899
O -3.644 -2.782 2.672
H 4.969 2.545 -0.981
C -0.860 0.177 0.398
C -3.333 -0.601 1.050
N 4.268 3.145 -4.811
N 3.857 2.050 -2.717
H 3.525 1.213 0.452
SMILES: CCOCc1ccnc(/C=C/[C@@]2(Cl)CCN(/C=N\O)C2)n1

27
C11H15F
C 2.066 2.204 -2.124
C -0.690 -0.953 3.272
H 0.468 0.491 1.345
H 0.524 -1.329 -2.232
H -1.471 -1.073 4.021
C 0.413 0.617 -1.339
H -1.356 1.138 -0.256
H 0.567 2.642 -0.652
C -1.296 -0.531 1.951
C 2.601 1.244 -2.976
H 2.450 -0.781 -3.673
H -1.874 -2.468 1.222
C 2.043 -0.030 -3.011
H 0.366 -1.163 0.768
C 0.958 -0.337 -2.198
C -0.214 -0.249 0.921
C 0.981 1.891 -1.313
F -1.966 0.687 2.186
C -0.727 0.263 -0.425
H 0.018 -0.203 3.620
C -2.342 -1.517 1.476
H -3.072 -1.689 2.265
H -0.167 -1.902 3.160
H 2.490 3.198 -2.094
H -2.865 -1.138 0.601
H -1.345 -0.497 -0.904
H 3.442 1.487 -3.610
SMILES: CC(C)(F)CCc1ccccc1